Enthalpies of isomers of C12H8F3N5O2, computed (isolated molecules, 298.15 K, ±0.04 eV):

| isomer | relative enthalpy (eV) |
| --- | --- |
| Cc1cnc(C(=O)Oc2ccc3[nH]nnc3c2)n1C(F)(F)F | 0.000 |
| FC(F)(F)Oc1ccc2cccc(COc3nn[nH]n3)c2n1 | 0.198 |
| O/N=C(\F)n1nnc2cccc(Cc3ncoc3C(F)F)c21 | 2.563 |